Bond lengths and angles (computed, isolated molecules, atoms numbered as in the SMILES, hydrogens last)

CC(=O)OCCCC#N:

bond: length (Å)
- C1-C2: 1.499
- C2=O3: 1.204
- C2-O4: 1.349
- O4-C5: 1.438
- C5-C6: 1.514
- C6-C7: 1.530
- C7-C8: 1.463
- C8#N9: 1.156
- C1-H10: 1.084
- C1-H11: 1.088
- C1-H12: 1.088
- C5-H13: 1.087
- C5-H14: 1.087
- C6-H15: 1.090
- C6-H16: 1.089
- C7-H17: 1.089
- C7-H18: 1.089

angle: value (degrees)
- C1-C2-O3: 125.6
- C1-C2-O4: 110.8
- O3-C2-O4: 123.5
- C2-O4-C5: 115.6
- O4-C5-C6: 111.2
- C5-C6-C7: 112.8
- C6-C7-C8: 111.7
- C7-C8-N9: 177.9

CN[C@@H]1CC[C@@H]2CCC[C@@]21C:

bond: length (Å)
- C1-N2: 1.455
- N2-C3: 1.453
- C3-C4: 1.525
- C4-C5: 1.528
- C5-C6: 1.536
- C6-C7: 1.538
- C7-C8: 1.525
- C8-C9: 1.526
- C9-C10: 1.542
- C10-C11: 1.523
- C10-C3: 1.541
- C10-C6: 1.566
- C1-H12: 1.089
- C1-H13: 1.088
- C1-H14: 1.099
- N2-H15: 1.013
- C3-H16: 1.106
- C4-H17: 1.089
- C4-H18: 1.093
- C5-H19: 1.090
- C5-H20: 1.092
- C6-H21: 1.091
- C7-H22: 1.089
- C7-H23: 1.094
- C8-H24: 1.089
- C8-H25: 1.093
- C9-H26: 1.091
- C9-H27: 1.091
- C11-H28: 1.091
- C11-H29: 1.091
- C11-H30: 1.093

angle: value (degrees)
- C1-N2-C3: 112.8
- N2-C3-C4: 114.2
- N2-C3-C10: 113.0
- C4-C3-C10: 104.2
- C3-C4-C5: 101.9
- C4-C5-C6: 104.0
- C5-C6-C7: 113.8
- C5-C6-C10: 105.9
- C7-C6-C10: 105.8
- C6-C7-C8: 104.5
- C7-C8-C9: 101.9
- C8-C9-C10: 104.1
- C9-C10-C11: 110.4
- C9-C10-C3: 113.4

CN[C@@H]1CC[C@H]2CCC[C@@]21C:

bond: length (Å)
- C1-N2: 1.456
- N2-C3: 1.459
- C3-C4: 1.560
- C4-C5: 1.553
- C5-C6: 1.516
- C6-C7: 1.518
- C7-C8: 1.559
- C8-C9: 1.556
- C9-C10: 1.526
- C10-C11: 1.530
- C10-C3: 1.540
- C10-C6: 1.531
- C1-H12: 1.088
- C1-H13: 1.088
- C1-H14: 1.098
- N2-H15: 1.011
- C3-H16: 1.100
- C4-H17: 1.091
- C4-H18: 1.089
- C5-H19: 1.089
- C5-H20: 1.091
- C6-H21: 1.096
- C7-H22: 1.089
- C7-H23: 1.091
- C8-H24: 1.089
- C8-H25: 1.089
- C9-H26: 1.090
- C9-H27: 1.091
- C11-H28: 1.091
- C11-H29: 1.090
- C11-H30: 1.089

angle: value (degrees)
- C1-N2-C3: 112.7
- N2-C3-C4: 110.6
- N2-C3-C10: 112.5
- C4-C3-C10: 102.6
- C3-C4-C5: 108.0
- C4-C5-C6: 101.7
- C5-C6-C7: 127.1
- C5-C6-C10: 104.1
- C7-C6-C10: 104.4
- C6-C7-C8: 102.5
- C7-C8-C9: 106.7
- C8-C9-C10: 103.1
- C9-C10-C11: 109.7
- C9-C10-C3: 123.8

CN[C@@H]1CC[C@H]2CCC[C@]21C:

bond: length (Å)
- C1-N2: 1.454
- N2-C3: 1.453
- C3-C4: 1.522
- C4-C5: 1.522
- C5-C6: 1.536
- C6-C7: 1.532
- C7-C8: 1.528
- C8-C9: 1.527
- C9-C10: 1.542
- C10-C11: 1.522
- C10-C3: 1.553
- C10-C6: 1.569
- C1-H12: 1.088
- C1-H13: 1.089
- C1-H14: 1.099
- N2-H15: 1.011
- C3-H16: 1.105
- C4-H17: 1.091
- C4-H18: 1.093
- C5-H19: 1.094
- C5-H20: 1.089
- C6-H21: 1.091
- C7-H22: 1.091
- C7-H23: 1.092
- C8-H24: 1.093
- C8-H25: 1.089
- C9-H26: 1.090
- C9-H27: 1.093
- C11-H28: 1.090
- C11-H29: 1.092
- C11-H30: 1.089

angle: value (degrees)
- C1-N2-C3: 113.7
- N2-C3-C4: 112.2
- N2-C3-C10: 114.7
- C4-C3-C10: 104.3
- C3-C4-C5: 102.4
- C4-C5-C6: 104.0
- C5-C6-C7: 114.1
- C5-C6-C10: 106.1
- C7-C6-C10: 106.1
- C6-C7-C8: 103.6
- C7-C8-C9: 102.4
- C8-C9-C10: 105.0
- C9-C10-C11: 112.2
- C9-C10-C3: 112.4

CC(=O)Nc1cc(O)cc(CCC(F)F)c1[C@@H](N)Cc1cccs1:

bond: length (Å)
- C1-C2: 1.511
- C2=O3: 1.218
- C2-N4: 1.366
- N4-C5: 1.404
- C5:C6: 1.393
- C6:C7: 1.386
- C7-O8: 1.361
- C7:C9: 1.386
- C9:C10: 1.394
- C10-C11: 1.513
- C11-C12: 1.531
- C12-C13: 1.504
- C13-F14: 1.363
- C13-F15: 1.361
- C10:C16: 1.405
- C16-C17: 1.515
- C17-N18: 1.472
- C17-C19: 1.540
- C19-C20: 1.495
- C20:C21: 1.368
- C21:C22: 1.424
- C22:C23: 1.364
- C23:S24: 1.714
- C16:C5: 1.412
- S24:C20: 1.723
- C1-H25: 1.088
- C1-H26: 1.086
- C1-H27: 1.090
- N4-H28: 1.016
- C6-H29: 1.079
- O8-H30: 0.960
- C9-H31: 1.081
- C11-H32: 1.089
- C11-H33: 1.090
- C12-H34: 1.090
- C12-H35: 1.091
- C13-H36: 1.089
- C17-H37: 1.092
- N18-H38: 1.014
- N18-H39: 1.012
- C19-H40: 1.090
- C19-H41: 1.091
- C21-H42: 1.080
- C22-H43: 1.079
- C23-H44: 1.077

angle: value (degrees)
- C1-C2-O3: 121.6
- C1-C2-N4: 113.6
- O3-C2-N4: 124.7
- C2-N4-C5: 128.1
- N4-C5-C6: 120.9
- N4-C5-C16: 118.0
- C6-C5-C16: 121.1
- C5-C6-C7: 119.3
- C6-C7-O8: 121.7
- C6-C7-C9: 120.8
- O8-C7-C9: 117.5
- C7-C9-C10: 120.2
- C9-C10-C11: 116.9
- C9-C10-C16: 120.3

C=Cc1nncc(C)c1S(=O)(=O)/C=C(\NC)[C@@H](Cl)Oc1nnsn1:

bond: length (Å)
- C1=C2: 1.335
- C2-C3: 1.475
- C3:N4: 1.338
- N4:N5: 1.325
- N5:C6: 1.324
- C6:C7: 1.402
- C7-C8: 1.501
- C7:C9: 1.391
- C9-S10: 1.790
- S10=O11: 1.444
- S10=O12: 1.429
- S10-C13: 1.717
- C13=C14: 1.359
- C14-N15: 1.348
- N15-C16: 1.450
- C14-C17: 1.509
- C17-Cl18: 1.791
- C17-O19: 1.398
- O19-C20: 1.337
- C20:N21: 1.368
- N21:N22: 1.291
- N22:S23: 1.656
- S23:N24: 1.622
- C9:C3: 1.414
- N24:C20: 1.310
- C1-H25: 1.081
- C1-H26: 1.080
- C2-H27: 1.079
- C6-H28: 1.082
- C8-H29: 1.087
- C8-H30: 1.088
- C8-H31: 1.086
- C13-H32: 1.077
- N15-H33: 1.010
- C16-H34: 1.088
- C16-H35: 1.085
- C16-H36: 1.092
- C17-H37: 1.087

angle: value (degrees)
- C1-C2-C3: 122.4
- C2-C3-N4: 114.4
- C2-C3-C9: 123.6
- N4-C3-C9: 122.0
- C3-N4-N5: 120.3
- N4-N5-C6: 119.2
- N5-C6-C7: 125.4
- C6-C7-C8: 117.7
- C6-C7-C9: 114.8
- C8-C7-C9: 127.6
- C7-C9-S10: 121.9
- C7-C9-C3: 118.2
- S10-C9-C3: 119.9
- C9-S10-O11: 107.7